## Conformers, computed (isolated molecules, atoms numbered as in the SMILES, hydrogens last, ±0.1 kcal/mol)

### C[Si](C)(C)[C@@]12NCC[C@H]1[C@H](N)NC[C@@H]2CCCc1cscn1

conformer	shape	energy above the lowest (kcal/mol)
1	C1-Si2-C5-N6 173°; C9-C10-N11-H39 -47°; C13-C14-C15-C16 156°; C14-C15-C16-C17 180°; C15-C16-C17-C18 -71°	0.00
2	C1-Si2-C5-N6 -179°; C9-C10-N11-H39 -45°; C13-C14-C15-C16 158°; C14-C15-C16-C17 175°; C15-C16-C17-C18 -58°	0.47
3	C1-Si2-C5-N6 175°; C9-C10-N11-H39 179°; C13-C14-C15-C16 83°; C14-C15-C16-C17 -178°; C15-C16-C17-C18 -179°; Si2 on C5 axial; N6 on C5 equatorial; C8 on C9 equatorial; N11 on C10 equatorial; C15 on C14 axial	0.61
4	C1-Si2-C5-N6 -56°; C9-C10-N11-H39 48°; C13-C14-C15-C16 157°; C14-C15-C16-C17 174°; C15-C16-C17-C18 -57°	0.93
5	C1-Si2-C5-N6 176°; C9-C10-N11-H39 73°; C13-C14-C15-C16 53°; C14-C15-C16-C17 59°; C15-C16-C17-C18 57°	1.42

### C[Si](C)(C)[C@@]12SC[C@H]1CC[C@@]2(O)CO

conformer	shape	energy above the lowest (kcal/mol)
1	C1-Si2-C5-S6 -173°; C10-C11-O12-H31 -123°; C10-C11-C13-O14 -176°; C11-C13-O14-H34 54°	0.00
2	C1-Si2-C5-S6 -52°; C10-C11-O12-H31 -142°; C10-C11-C13-O14 -62°; C11-C13-O14-H34 -49°; hydrogen bond O14-H···O12 2.22 Å	0.45
3	C1-Si2-C5-S6 -173°; C10-C11-O12-H31 171°; C10-C11-C13-O14 -174°; C11-C13-O14-H34 -75°; hydrogen bond O12-H···O14 2.22 Å	0.68
4	C1-Si2-C5-S6 66°; C10-C11-O12-H31 178°; C10-C11-C13-O14 -176°; C11-C13-O14-H34 162°	1.52